# Reaction energies, computed (gas phase, 298.15 K, from a machine-learned potential, ±3 kJ/mol)

reaction: type | ΔH (kJ/mol) | ΔG (kJ/mol)
Cc1[nH]ncc1CCO -> C=Cc1cn[nH]c1C + O: loss of water | 30.4 | -17.2
Cc1[nH]ncc1CCO + ClCl -> Cc1[nH]nc(Cl)c1CCO + Cl: chlorination of the aromatic ring | -121.9 | -119.9
Cc1[nH]ncc1CCO + ClCl -> Cc1[nH]ncc1C(Cl)CO + Cl: chlorination of a saturated carbon | -126.2 | -123.4
Cc1[nH]ncc1CCO -> Cc1[nH]ncc1CC=O + [H][H]: loss of hydrogen from the alcohol | 75.0 | 36.8
Cc1[nH]ncc1CCO + ClCl -> Cc1[nH]ncc1CC(O)Cl + Cl: chlorination of a saturated carbon | -148.2 | -142.2
Cc1[nH]ncc1CCO + O[N+](=O)[O-] -> Cc1[nH]nc([N+](=O)[O-])c1CCO + O: nitration of the aromatic ring with nitric acid | -117.7 | -111.3